Reaction thermochemistry (calculated, isolated molecules, 298.15 K, from a machine-learned potential, ±0.6 kcal/mol)

| reaction | ΔH (kcal/mol) |
| --- | --- |
| C=CCNCSC + [H][H] -> CCCNCSC | -30.2 |
| C=CCNCSC + Br -> CSCNCCCBr | -16.9 |
| CC(=O)CNCBr + N -> CC(=O)CNCN + Br | 7.0 |
| CC(=O)CNCBr + [H][H] -> CC(O)CNCBr | -14.5 |
| CC(=O)CNCC#N + [H][H] -> CC(O)CNCC#N | -15.5 |
| CC(=O)CNCC#N + CN -> CN=C(C)CNCC#N + O | -0.8 |
| CC(=O)CNCC(C)=O + O -> CC(=O)CNCC(C)(O)O | -10.0 |
| CC(=O)CNCC(C)=O + C -> CC=O + CCNCC(C)=O | 8.8 |
| CC(=O)CNCC(N)=O + O -> CC(O)(O)CNCC(N)=O | -7.9 |
| CC(=O)CNCC(N)=O + CO -> COC(C)(O)CNCC(N)=O | -10.4 |
| CC(=O)CNCF + [H][H] -> CC(O)CNCF | -13.8 |
| CC(=O)CNCF + C#N -> CC(O)(C#N)CNCF | -10.3 |
| CC(=O)CNCN(C)C + [H][H] -> CC(O)CNCN(C)C | -14.7 |
| CC(=O)CNCN(C)C + O -> CN(C)CNCC(C)(O)O | -9.9 |
| CC(=O)CNCO -> CC(=O)CNC=O + [H][H] | 0.5 |
| CC(=O)CNCO + CN -> CN=C(C)CNCO + O | -0.1 |
| CC(=O)CNCS + CN -> CN=C(C)CNCS + O | -0.3 |
| CC(=O)CNCS + ClCl -> O=C(CCl)CNCS + Cl | -24.4 |
| CC(=O)NCNCC=O + NO -> CC(=O)NCNCC=NO + O | -9.9 |
| CC(=O)NCNCC=O + CN -> CN=CCNCNC(C)=O + O | -4.4 |
| CC(=O)NCNCCN + C -> CCNCNC(C)=O + CN | 6.5 |
| CC(=O)NCNCCN + ClCl -> CC(=O)NC(Cl)NCCN + Cl | -34.2 |
| CC(=O)NCNCCO + C -> CCO + CNCNC(C)=O | 6.5 |
| CC(=O)NCNCCO + ClCl -> CC(=O)NC(Cl)NCCO + Cl | -31.9 |